Relaxed molecules: calculated positions (Å); atoms in the order of the SMILES, hydrogens last

N#C[C@@](O)(Cc1ccc(Cl)cc1)[C@H]1CO1:

25
N#C[C@@](O)(Cc1ccc(Cl)cc1)[C@H]1CO1
N -3.02 0.64 0.69
C -2.22 0.73 -0.14
C -1.19 0.87 -1.20
O -1.66 1.73 -2.22
C 0.07 1.54 -0.63
C 0.76 0.71 0.42
C 1.84 -0.10 0.08
C 2.47 -0.90 1.03
C 2.01 -0.88 2.34
Cl 2.78 -1.87 3.53
C 0.94 -0.07 2.71
C 0.32 0.72 1.75
C -0.87 -0.48 -1.80
C -1.30 -1.75 -1.23
O -2.01 -1.16 -2.33
H -2.39 1.28 -2.66
H 0.73 1.71 -1.47
H -0.23 2.51 -0.23
H 2.20 -0.11 -0.94
H 3.31 -1.53 0.76
H 0.60 -0.06 3.73
H -0.51 1.35 2.04
H -0.01 -0.46 -2.47
H -1.85 -1.75 -0.29
H -0.75 -2.65 -1.47

Bonds of each atom but hydrogen, with their lengths:
N1: C2 1.16
C2: N1 1.16, C3 1.48
C3: C2 1.48, O4 1.41, C5 1.54, C13 1.51
O4: C3 1.41, H16 0.96
C5: C3 1.54, C6 1.51, H17 1.08, H18 1.09
C6: C5 1.51, C7 1.39, C12 1.40
C7: C6 1.39, C8 1.39, H19 1.08
C8: C7 1.39, C9 1.39, H20 1.08
C9: C8 1.39, Cl10 1.73, C11 1.39
Cl10: C9 1.73
C11: C9 1.39, C12 1.39, H21 1.08
C12: C6 1.40, C11 1.39, H22 1.08
C13: C3 1.51, C14 1.46, O15 1.43, H23 1.09
C14: C13 1.46, O15 1.44, H24 1.09, H25 1.08
O15: C13 1.43, C14 1.44

C=C/C=C(/C(=O)O)c1ccc(C#N)cc1:

24
C=C/C=C(/C(=O)O)c1ccc(C#N)cc1
C 1.24 2.87 2.33
C 0.84 1.87 1.52
C 1.71 1.30 0.52
C 1.37 0.31 -0.33
C 2.40 -0.15 -1.29
O 3.52 0.30 -1.38
O 1.95 -1.14 -2.08
C 0.03 -0.32 -0.34
C -0.23 -1.44 0.46
C -1.49 -2.02 0.47
C -2.51 -1.49 -0.33
C -3.81 -2.08 -0.32
N -4.87 -2.56 -0.31
C -2.25 -0.37 -1.13
C -0.99 0.20 -1.13
H 2.24 3.28 2.25
H 0.58 3.29 3.07
H -0.16 1.47 1.61
H 2.72 1.70 0.43
H 2.68 -1.37 -2.67
H 0.55 -1.85 1.07
H -1.70 -2.89 1.08
H -3.05 0.04 -1.74
H -0.79 1.07 -1.75

Bonds of each atom but hydrogen, with their lengths:
C1: C2 1.35, H16 1.08, H17 1.08
C2: C1 1.35, C3 1.44, H18 1.08
C3: C2 1.44, C4 1.35, H19 1.09
C4: C3 1.35, C5 1.48, C8 1.48
C5: C4 1.48, O6 1.21, O7 1.34
O6: C5 1.21
O7: C5 1.34, H20 0.97
C8: C4 1.48, C9 1.40, C15 1.39
C9: C8 1.40, C10 1.39, H21 1.07
C10: C9 1.39, C11 1.40, H22 1.08
C11: C10 1.40, C12 1.43, C14 1.40
C12: C11 1.43, N13 1.16
N13: C12 1.16
C14: C11 1.40, C15 1.38, H23 1.09
C15: C8 1.39, C14 1.38, H24 1.09

C3=C4 E: C2 and C5 on opposite sides